Calculated bond lengths and angles (gas phase, atoms numbered as in the SMILES, hydrogens last):

C=C[C@@H](CC[C@H]1CCO[C@@H]1C)c1c(NC)nc(Br)c(O)c1C#N:

bond: length (Å)
C1=C2: 1.334
C2-C3: 1.511
C3-C4: 1.535
C4-C5: 1.526
C5-C6: 1.518
C6-C7: 1.527
C7-C8: 1.527
C8-O9: 1.430
O9-C10: 1.426
C10-C11: 1.509
C3-C12: 1.516
C12:C13: 1.419
C13-N14: 1.372
N14-C15: 1.451
C13:N16: 1.333
N16:C17: 1.317
C17-Br18: 1.897
C17:C19: 1.383
C19-O20: 1.348
C19:C21: 1.404
C21-C22: 1.435
C22#N23: 1.158
C10-C6: 1.524
C21:C12: 1.393

angle: value (degrees)
C1-C2-C3: 126.7
C2-C3-C4: 115.2
C2-C3-C12: 111.1
C4-C3-C12: 111.6
C3-C4-C5: 112.6
C4-C5-C6: 112.6
C5-C6-C7: 115.1
C5-C6-C10: 114.2
C7-C6-C10: 100.8
C6-C7-C8: 102.4
C7-C8-O9: 106.7
C8-O9-C10: 109.6
O9-C10-C11: 108.7
O9-C10-C6: 105.1

C=C[C@@H](CCCc1cnoc1O)[C@@H](C)c1cc(Br)nnc1N:

bond: length (Å)
C1=C2: 1.332
C2-C3: 1.500
C3-C4: 1.532
C4-C5: 1.532
C5-C6: 1.534
C6-C7: 1.495
C7:C8: 1.421
C8:N9: 1.309
N9:O10: 1.407
O10:C11: 1.343
C11-O12: 1.327
C3-C13: 1.553
C13-C14: 1.530
C13-C15: 1.510
C15:C16: 1.370
C16:C17: 1.402
C17-Br18: 1.885
C17:N19: 1.306
N19:N20: 1.342
N20:C21: 1.333
C21-N22: 1.368
C11:C7: 1.361
C21:C15: 1.425

angle: value (degrees)
C1-C2-C3: 125.1
C2-C3-C4: 110.4
C2-C3-C13: 109.4
C4-C3-C13: 112.6
C3-C4-C5: 113.8
C4-C5-C6: 111.6
C5-C6-C7: 111.2
C6-C7-C8: 128.4
C6-C7-C11: 129.4
C8-C7-C11: 101.8
C7-C8-N9: 113.7
C8-N9-O10: 104.6
N9-O10-C11: 108.3
O10-C11-O12: 117.4

C=C[C@@H](CCCc1cnoc1O)[C@H](C)c1cc(Br)nnc1N:

bond: length (Å)
C1=C2: 1.333
C2-C3: 1.502
C3-C4: 1.536
C4-C5: 1.524
C5-C6: 1.537
C6-C7: 1.496
C7:C8: 1.420
C8:N9: 1.308
N9:O10: 1.406
O10:C11: 1.340
C11-O12: 1.329
C3-C13: 1.558
C13-C14: 1.526
C13-C15: 1.509
C15:C16: 1.372
C16:C17: 1.402
C17-Br18: 1.886
C17:N19: 1.308
N19:N20: 1.342
N20:C21: 1.333
C21-N22: 1.371
C11:C7: 1.362
C21:C15: 1.422

angle: value (degrees)
C1-C2-C3: 124.5
C2-C3-C4: 109.3
C2-C3-C13: 112.8
C4-C3-C13: 112.4
C3-C4-C5: 115.1
C4-C5-C6: 111.8
C5-C6-C7: 113.2
C6-C7-C8: 126.9
C6-C7-C11: 131.2
C8-C7-C11: 101.7
C7-C8-N9: 113.9
C8-N9-O10: 104.4
N9-O10-C11: 108.5
O10-C11-O12: 116.9

C=C[C@@H](CCNc1cc[nH]c1S(N)(=O)=O)[C@H]1C[C@H]1O:

bond: length (Å)
C1=C2: 1.333
C2-C3: 1.500
C3-C4: 1.533
C4-C5: 1.528
C5-N6: 1.456
N6-C7: 1.380
C7:C8: 1.425
C8:C9: 1.378
C9:N10: 1.354
N10:C11: 1.382
C11-S12: 1.715
S12-N13: 1.637
S12=O14: 1.428
S12=O15: 1.437
C3-C16: 1.511
C16-C17: 1.508
C17-C18: 1.492
C18-O19: 1.405
C11:C7: 1.392
C18-C16: 1.504

angle: value (degrees)
C1-C2-C3: 123.8
C2-C3-C4: 111.5
C2-C3-C16: 111.4
C4-C3-C16: 110.1
C3-C4-C5: 113.0
C4-C5-N6: 113.8
C5-N6-C7: 118.0
N6-C7-C8: 126.4
N6-C7-C11: 127.4
C8-C7-C11: 106.1
C7-C8-C9: 107.6
C8-C9-N10: 108.9
C9-N10-C11: 109.1
N10-C11-S12: 121.9

C=C[C@@H](CO)C(=O)c1nnsn1:

bond: length (Å)
C1=C2: 1.333
C2-C3: 1.510
C3-C4: 1.528
C4-O5: 1.411
C3-C6: 1.511
C6=O7: 1.210
C6-C8: 1.501
C8:N9: 1.368
N9:N10: 1.293
N10:S11: 1.659
S11:N12: 1.609
N12:C8: 1.320

angle: value (degrees)
C1-C2-C3: 123.2
C2-C3-C4: 111.0
C2-C3-C6: 109.9
C4-C3-C6: 110.3
C3-C4-O5: 112.4
C3-C6-O7: 123.7
C3-C6-C8: 116.4
O7-C6-C8: 119.9
C6-C8-N9: 120.5
C6-C8-N12: 122.2
N9-C8-N12: 117.2
C8-N9-N10: 111.5
N9-N10-S11: 108.6
N10-S11-N12: 97.0